Geometry of O=C(Cc1ccco1)c1ccc(C(F)(F)F)cc1, C13H9F3O2 (computed, gas phase, Å, at the energy minimum)

27
C13H9F3O2
C 1.226 -0.672 1.759
C 0.644 1.842 0.715
F -0.444 2.992 3.501
F 1.628 2.760 4.028
H -2.888 0.656 -3.290
C 0.987 -0.525 0.391
C -2.968 -1.262 -2.147
C 0.693 0.736 -0.126
C 0.720 -1.632 -1.945
C 0.789 2.866 2.992
F 1.071 4.011 2.364
O 1.391 -2.817 0.001
H 1.013 -2.569 -2.412
C 1.071 -1.746 -0.471
C -0.738 -1.374 -2.120
H 1.278 -0.822 -2.412
C 1.174 0.426 2.601
H -1.862 -2.960 -1.154
H 1.363 0.315 3.658
C -2.452 -0.189 -2.791
C -1.848 -2.037 -1.706
O -1.091 -0.237 -2.785
H 0.423 2.820 0.315
H 1.452 -1.657 2.141
C 0.886 1.682 2.073
H -4.012 -1.476 -2.002
H 0.495 0.870 -1.179

Rotational constants (GHz): 0.785, 0.212, 0.185